**Computed vibrations of O=C(NC(F)F)c1nc(Br)nn1C(=O)N[C@@H]1CCCCO1, C10H12BrF2N5O3 (isolated molecules, harmonic)**

Frequencies (harmonic, cm-1): 14, 20, 29, 34, 47, 53, 62, 89, 113, 128, 151, 184, 216, 239, 246, 270, 307, 330, 334, 349, 386, 448, 460, 472, 493, 516, 527, 549, 571, 577, 614, 645, 685, 712, 762, 791, 816, 837, 862, 879, 893, 930, 966, 1005, 1006, 1068, 1090, 1099, 1105, 1127, 1131, 1150, 1175, 1198, 1205, 1232, 1243, 1247, 1280, 1292, 1298, 1315, 1343, 1372, 1388, 1389, 1394, 1400, 1408, 1416, 1418, 1480, 1488, 1489, 1500, 1510, 1512, 1559, 1574, 1793, 1843, 2992, 3027, 3030, 3039, 3043, 3090, 3095, 3099, 3122, 3173, 3602, 3617
Zero-point energy: 153.1 kcal/mol
Entropy at 298.15 K (vibrations below 60 cm^-1 counted as 60): 622.0 J/(mol K)
Rotational constants (GHz): 0.247, 0.128, 0.088